Calculated reaction energies (isolated molecules, 298.15 K, ±1.7 to 3 kJ/mol)

| reaction | ΔH (kJ/mol) |
| --- | --- |
| O=C1OC(S)CC1CO ⇌ O=CC1CC(S)OC1=O + hydrogen, [H][H] | 85 |
| O=C1OC(S)CC1CO + methane, C ⇌ CC1CC(S)OC1=O + methanol, CO | 29 |
| O=C1OC(S)CC1CO + chlorine, ClCl ⇌ O=C1OC(S)CC1C(O)Cl + hydrogen chloride, Cl | -134 |
| O=C1OC(S)CC1CO + chlorine, ClCl ⇌ O=C1OC(S)C(Cl)C1CO + hydrogen chloride, Cl | -113 |
| COC(=O)C1CCCC(F)N1 + chlorine, ClCl ⇌ COC(=O)C1CCCC(F)(Cl)N1 + hydrogen chloride, Cl | -134 |
| COC(=O)C1CCCC(F)N1 + chlorine, ClCl ⇌ COC(=O)C1(Cl)CCCC(F)N1 + hydrogen chloride, Cl | -124 |
| COC(=O)C1CCCC(F)N1 + methane, C ⇌ CC1CCCC(F)N1 + methyl formate, COC=O | 30 |
| COC(=O)C1CCCC(F)N1 + water, O ⇌ methanol, CO + O=C(O)C1CCCC(F)N1 | 21 |
| O=[N+]([O-])CC(O)CCl ⇌ O=[N+]([O-])C=CCCl + water, O | 58 |
| O=[N+]([O-])CC(O)CCl + chlorine, ClCl ⇌ O=[N+]([O-])CC(O)(Cl)CCl + hydrogen chloride, Cl | -132 |
| O=[N+]([O-])CC(O)CCl ⇌ C=C(O)C[N+](=O)[O-] + hydrogen chloride, Cl | 46 |
| O=[N+]([O-])CC(O)CCl + methane, C ⇌ CC(O)C[N+](=O)[O-] + chloromethane, CCl | 12 |
| COC(=O)c1ncccc1C + chlorine, ClCl ⇌ COC(=O)c1ncccc1CCl + hydrogen chloride, Cl | -112 |
| COC(=O)c1ncccc1C + water, O ⇌ methanol, CO + Cc1cccnc1C(=O)O | 1 |
| COC(=O)c1ncccc1C + nitric acid, O[N+](=O)[O-] ⇌ COC(=O)c1nc([N+](=O)[O-])ccc1C + water, O | -120 |
| COC(=O)c1ncccc1C + chlorine, ClCl ⇌ COC(=O)c1nccc(Cl)c1C + hydrogen chloride, Cl | -120 |
| BrCC#CCBr + ammonia, N ⇌ NCC#CCBr + hydrogen bromide, Br | 12 |
| BrCC#CCBr + methane, C ⇌ C#CCBr + bromoethane, CCBr | 13 |
| BrCC#CCBr + hydrogen chloride, Cl ⇌ ClCC#CCBr + hydrogen bromide, Br | 12 |
| BrCC#CCBr + chlorine, ClCl ⇌ ClC(Br)C#CCBr + hydrogen chloride, Cl | -95 |
| CSCCC[N+](=O)[O-] + 3 hydrogen, [H][H] ⇌ CSCCCN + 2 water, O | -429 |
| CSCCC[N+](=O)[O-] + methane, C ⇌ CCSC + CC[N+](=O)[O-] | 12 |
| CSCCC[N+](=O)[O-] + methane, C ⇌ CCC[N+](=O)[O-] + dimethyl sulfide, CSC | 12 |
| CSCCC[N+](=O)[O-] + chlorine, ClCl ⇌ O=[N+]([O-])CCCSCCl + hydrogen chloride, Cl | -114 |
| BrC1C=CC1 + hydrogen, [H][H] ⇌ bromocyclobutane, BrC1CCC1 | -140 |
| BrC1C=CC1 + chlorine, ClCl ⇌ ClC1(Br)C=CC1 + hydrogen chloride, Cl | -115 |
| BrC1C=CC1 + hydrogen bromide, Br ⇌ BrC1CCC1Br | -92 |
| BrC1C=CC1 + water, O ⇌ OC1CC(Br)C1 | -63 |
| CC(C)(C)C1CCN(C=O)C(=O)C1 + hydrogen peroxide, OO ⇌ CC(C)(C)C1CCN(C(=O)O)C(=O)C1 + water, O | -356 |
| CC(C)(C)C1CCN(C=O)C(=O)C1 + chlorine, ClCl ⇌ CC(C)(C)C1CCN(C=O)C(=O)C1Cl + hydrogen chloride, Cl | -107 |
| CC(C)(C)C1CCN(C=O)C(=O)C1 + chlorine, ClCl ⇌ CC(C)(CCl)C1CCN(C=O)C(=O)C1 + hydrogen chloride, Cl | -114 |
| CC(C)(C)C1CCN(C=O)C(=O)C1 + methane, C ⇌ ethane, CC + CC(C)C1CCN(C=O)C(=O)C1 | 17 |
| OCC(Br)CF ⇌ OCC=CF + hydrogen bromide, Br | 78 |
| OCC(Br)CF ⇌ OC=CCF + hydrogen bromide, Br | 59 |
| OCC(Br)CF + methane, C ⇌ ethanol, CCO + FCCBr | 29 |
| OCC(Br)CF + hydrogen chloride, Cl ⇌ OCC(Cl)CF + hydrogen bromide, Br | 9 |
| CC1CC(CN)CO1 + methane, C ⇌ CC1COC(C)C1 + methylamine, CN | 22 |
| CC1CC(CN)CO1 + chlorine, ClCl ⇌ CC1(Cl)CC(CN)CO1 + hydrogen chloride, Cl | -154 |
| CC1CC(CN)CO1 + chlorine, ClCl ⇌ CC1CC(Cl)(CN)CO1 + hydrogen chloride, Cl | -137 |
| O=P(O)(O)OC=CCCl + methane, C ⇌ C=COP(=O)(O)O + chloroethane, CCCl | 16 |
| O=P(O)(O)OC=CCCl + methane, C ⇌ CC=COP(=O)(O)O + chloromethane, CCl | 17 |
| O=P(O)(O)OC=CCCl + hydrogen, [H][H] ⇌ O=P(O)(O)OCCCCl | -123 |
| O=P(O)(O)OC=CCCl + hydrogen bromide, Br ⇌ O=P(O)(O)OC(Br)CCCl | -74 |